Conformers, calculated (isolated molecules, atoms numbered as in the SMILES, hydrogens last, machine-learned potential, ±0.004 eV):

CP(C)[C@@H]1SC[C@@H](CS[C@@]2(Cl)CN[C@@H](CO)C2)CC[C@@H]1C(F)(F)F

conformer,shape,relative energy (eV)
1,C1-P2-C4-S5 -72°; C6-C7-C8-S9 -167°; C7-C8-S9-C10 91°; C8-S9-C10-Cl11 64°; N13-C14-C15-O16 50°; hydrogen bond O16-H···N13 2.27 Å,0.000
2,C1-P2-C4-S5 -172°; C6-C7-C8-S9 71°; C7-C8-S9-C10 -166°; C8-S9-C10-Cl11 68°; N13-C14-C15-O16 51°,0.012
3,C1-P2-C4-S5 -62°; C6-C7-C8-S9 60°; C7-C8-S9-C10 119°; C8-S9-C10-Cl11 63°; N13-C14-C15-O16 51°,0.016
4,C1-P2-C4-S5 -173°; C6-C7-C8-S9 63°; C7-C8-S9-C10 144°; C8-S9-C10-Cl11 59°; N13-C14-C15-O16 49°; hydrogen bond O16-H···N13 2.27 Å,0.056
5,C1-P2-C4-S5 40°; C6-C7-C8-S9 -56°; C7-C8-S9-C10 -167°; C8-S9-C10-Cl11 69°; N13-C14-C15-O16 176°,0.072

CP(C)[C@@H]1SC[C@@H](CS[C@@]2(Cl)CN[C@H](CO)C2)CC[C@@H]1C(F)(F)F

conformer,shape,relative energy (eV)
1,C1-P2-C4-S5 -170°; C6-C7-C8-S9 -170°; C7-C8-S9-C10 178°; C8-S9-C10-Cl11 62°; N13-C14-C15-O16 62°,0.000
2,C1-P2-C4-S5 -170°; C6-C7-C8-S9 -59°; C7-C8-S9-C10 -174°; C8-S9-C10-Cl11 -62°; N13-C14-C15-O16 -60°,0.001
3,C1-P2-C4-S5 -61°; C6-C7-C8-S9 -173°; C7-C8-S9-C10 69°; C8-S9-C10-Cl11 51°; N13-C14-C15-O16 51°,0.007
4,C1-P2-C4-S5 -61°; C6-C7-C8-S9 -67°; C7-C8-S9-C10 129°; C8-S9-C10-Cl11 60°; N13-C14-C15-O16 57°,0.095
5,C1-P2-C4-S5 -170°; C6-C7-C8-S9 -58°; C7-C8-S9-C10 -65°; C8-S9-C10-Cl11 -158°; N13-C14-C15-O16 -52°; hydrogen bond N13-H···O16 2.30 Å,0.097

CP(C)[C@@H]1SC[C@@H](CS[C@@]2(Cl)CN[C@H](CO)C2)CC[C@H]1C(F)(F)F

conformer,shape,relative energy (eV)
1,C1-P2-C4-S5 -157°; C6-C7-C8-S9 176°; C7-C8-S9-C10 73°; C8-S9-C10-Cl11 -78°; N13-C14-C15-O16 54°,0.000
2,C1-P2-C4-S5 39°; C6-C7-C8-S9 -69°; C7-C8-S9-C10 134°; C8-S9-C10-Cl11 -62°; N13-C14-C15-O16 58°; hydrogen bond O16-H···N13 2.29 Å,0.029
3,C1-P2-C4-S5 41°; C6-C7-C8-S9 -174°; C7-C8-S9-C10 -179°; C8-S9-C10-Cl11 -60°; N13-C14-C15-O16 58°; hydrogen bond O16-H···N13 2.29 Å,0.077
4,C1-P2-C4-S5 44°; C6-C7-C8-S9 91°; C7-C8-S9-C10 -76°; C8-S9-C10-Cl11 -40°; N13-C14-C15-O16 58°,0.109
5,C1-P2-C4-S5 -63°; C6-C7-C8-S9 -179°; C7-C8-S9-C10 99°; C8-S9-C10-Cl11 67°; N13-C14-C15-O16 67°,0.164

CP(C)[C@@H]1SC[C@@H](CS[C@]2(Cl)CN[C@H](CO)C2)CC[C@H]1C(F)(F)F

conformer,shape,relative energy (eV)
1,C1-P2-C4-S5 -61°; C6-C7-C8-S9 -69°; C7-C8-S9-C10 138°; C8-S9-C10-Cl11 -65°; N13-C14-C15-O16 -50°; hydrogen bond O16-H···N13 2.27 Å,0.000
2,C1-P2-C4-S5 -64°; C6-C7-C8-S9 -65°; C7-C8-S9-C10 -102°; C8-S9-C10-Cl11 56°; N13-C14-C15-O16 58°; hydrogen bond O16-H···N13 2.30 Å,0.009
3,C1-P2-C4-S5 -153°; C6-C7-C8-S9 -67°; C7-C8-S9-C10 -103°; C8-S9-C10-Cl11 57°; N13-C14-C15-O16 -50°,0.190
4,C1-P2-C4-S5 -61°; C6-C7-C8-S9 -109°; C7-C8-S9-C10 78°; C8-S9-C10-Cl11 -76°; N13-C14-C15-O16 -50°,0.196
5,C1-P2-C4-S5 -152°; C6-C7-C8-S9 62°; C7-C8-S9-C10 169°; C8-S9-C10-Cl11 -68°; N13-C14-C15-O16 58°; hydrogen bond O16-H···N13 2.30 Å,0.272

C(#C[C@@]12CCO[C@@H]1CSCN2)[C@@H]1SCC[C@@H]2CCN[C@@H]21

conformer,shape,relative energy (eV)
1,differs in other angles,0.000
2,differs in other angles,0.013
3,differs in other angles,0.054
4,differs in other angles,0.074
5,differs in other angles,0.153

C(#C[C@@]12CCO[C@@H]1CSCN2)[C@@H]1SCC[C@@H]2CCN[C@H]21

conformer,shape,relative energy (eV)
1,differs in other angles,0.000
2,differs in other angles,0.052
3,differs in other angles,0.140
4,differs in other angles,0.247
5,differs in other angles,0.306